Reaction enthalpies from bond strengths, calculated (gas phase, 298.15 K, bond dissociation enthalpies in kJ/mol, machine-learned potential, ±2 kJ/mol):

CC(=O)OC(=O)C(=O)C1CCC1 + water, O -> hydroxycyclobutane, OC1CCC1 + CC(=O)OC(=O)C=O
Broken: C-C in CC(=O)OC(=O)C(=O)C1CCC1 367.0, O-H in water, O 496.4
Formed: C-O in hydroxycyclobutane, OC1CCC1 408.9, C-H in CC(=O)OC(=O)C=O 373.7
ΔH = 863.4 - 782.6 = 80.8 kJ/mol

CC(C)(C)C(=O)C=O + hydrogen, [H][H] -> methane, C + CC(C)C(=O)C=O
Broken: C-C in CC(C)(C)C(=O)C=O 319.1, H-H in hydrogen, [H][H] 435.4
Formed: C-H in methane, C 438.0, C-H in CC(C)C(=O)C=O 364.9
ΔH = 754.5 - 802.9 = -48.4 kJ/mol